# Conformers (calculated, isolated molecules, atoms numbered as in the SMILES, hydrogens last, ±0.4 kJ/mol)

## C1CO[C@H]2CCOC[C@H]2C1

conformer,shape,ΔE (kJ/mol)
1,C5 on C4 equatorial; C8 on C9 axial; O3 on C4 axial; C10 on C9 equatorial,0.0
2,C5 on C4 axial; C8 on C9 equatorial; O3 on C4 equatorial; C10 on C9 axial,7.5
3,differs in other angles,21.7
4,differs in other angles,25.1
5,differs in other angles,28.5

## C1CO[C@H]2CCOC[C@@H]2C1

conformer,shape,ΔE (kJ/mol)
1,C5 on C4 equatorial; C8 on C9 equatorial; O3 on C4 equatorial; C10 on C9 equatorial,0.0
2,differs in other angles,24.1